Computed reaction thermochemistry (gas phase, 298.15 K, ±0.02 eV)

| reaction | reaction enthalpy (eV) | ΔG (eV) |
| --- | --- | --- |
| CC(CCBr)C(N)=O + N ⇌ CC(CCN)C(N)=O + Br | 0.217 | 0.269 |
| CC(CCBr)C(N)=O + Cl ⇌ CC(CCCl)C(N)=O + Br | 0.099 | 0.096 |
| CC(CCBr)C(N)=O + C ⇌ CCC(N)=O + CCCBr | 0.238 | 0.091 |
| CC(CCBr)C(N)=O + O ⇌ CC(CCBr)C(=O)O + N | 0.078 | 0.083 |